Conformers (calculated, gas phase, atoms numbered as in the SMILES, hydrogens last, ±0.4 kJ/mol)

OCc1ccc(C2CC2)[nH]1:

| conformer | shape | energy above the lowest (kJ/mol) |
| --- | --- | --- |
| 1 | H11-O1-C2-C3 -54°; O1-C2-C3-C4 122°; C5-C6-C7-C8 -97° | 0.0 |
| 2 | H11-O1-C2-C3 54°; O1-C2-C3-C4 -123°; C5-C6-C7-C8 -103° | 0.2 |
| 3 | H11-O1-C2-C3 55°; O1-C2-C3-C4 -125°; C5-C6-C7-C8 -147° | 3.2 |
| 4 | H11-O1-C2-C3 53°; O1-C2-C3-C4 -124°; C5-C6-C7-C8 33° | 3.7 |
| 5 | H11-O1-C2-C3 -171°; O1-C2-C3-C4 -142°; C5-C6-C7-C8 -103° | 6.3 |

OCc1ccc(O)[nH]1:

| conformer | shape | energy above the lowest (kJ/mol) |
| --- | --- | --- |
| 1 | H9-O1-C2-C3 -54°; O1-C2-C3-C4 123°; C5-C6-O7-H14 -2° | 0.0 |
| 2 | H9-O1-C2-C3 -170°; O1-C2-C3-C4 -137°; C5-C6-O7-H14 4° | 6.5 |
| 3 | H9-O1-C2-C3 -179°; O1-C2-C3-C4 179°; C5-C6-O7-H14 -2° | 11.4 |

15
OCc1ccc(O)[nH]1 conformer 1, 0.0 kJ/mol
O 0.9105 -2.5991 -0.3359
C 0.3438 -1.6063 -1.1895
C 0.1090 -0.3170 -0.4960
C 0.5468 0.9528 -0.7655
C 0.0083 1.8316 0.2258
C -0.7327 1.0420 1.0652
O -1.4572 1.2966 2.1822
N -0.6865 -0.2439 0.6329
H 1.6995 -2.2191 0.0574
H 0.9766 -1.4195 -2.0597
H -0.5888 -2.0452 -1.5431
H 1.1745 1.2302 -1.5951
H 0.1473 2.8952 0.3075
H -1.3686 2.2277 2.3923
H -1.0824 -1.0260 1.1217

15
OCc1ccc(O)[nH]1 conformer 2, 6.5 kJ/mol
O -0.3803 0.9826 2.4056
C 0.5020 -0.0134 1.8858
C 0.1598 -0.2381 0.4631
C 0.0348 -1.3810 -0.2775
C -0.2384 -1.0034 -1.6312
C -0.2771 0.3649 -1.6398
O -0.5252 1.2819 -2.6080
N -0.0156 0.8322 -0.3916
H -0.0608 1.2409 3.2716
H 1.5365 0.3299 1.9871
H 0.4006 -0.9581 2.4233
H 0.1406 -2.3840 0.0982
H -0.3895 -1.6523 -2.4757
H -0.7554 0.8125 -3.4113
H -0.1319 1.7854 -0.0996

15
OCc1ccc(O)[nH]1 conformer 3, 11.4 kJ/mol
O -1.2450 0.0166 -2.2432
C -1.7270 -0.1755 -0.9173
C -0.5533 -0.0764 0.0017
C -0.4406 -0.1584 1.3630
C 0.9430 0.0009 1.6976
C 1.6025 0.1742 0.5105
O 2.9068 0.3722 0.1858
N 0.7080 0.1271 -0.5095
H -1.9878 -0.0321 -2.8447
H -2.2008 -1.1560 -0.8242
H -2.4689 0.5869 -0.6665
H -1.2495 -0.3165 2.0556
H 1.3851 -0.0120 2.6785
H 3.4129 0.4148 0.9983
H 0.9148 0.2341 -1.4856

Oc1ccc(Cc2ccccc2)[nH]1:

| conformer | shape | energy above the lowest (kJ/mol) |
| --- | --- | --- |
| 1 | H14-O1-C2-C3 1°; C4-C5-C6-C7 -125°; C5-C6-C7-C8 54° | 0.0 |
| 2 | H14-O1-C2-C3 -4°; C4-C5-C6-C7 130°; C5-C6-C7-C8 -62° | 0.1 |
| 3 | H14-O1-C2-C3 0°; C4-C5-C6-C7 1°; C5-C6-C7-C8 -94° | 4.1 |

Oc1ccc(S)[nH]1:

| conformer | shape | energy above the lowest (kJ/mol) |
| --- | --- | --- |
| 1 | H8-O1-C2-C3 -1°; C4-C5-S6-H11 -98° | 0.0 |
| 2 | H8-O1-C2-C3 -1°; C4-C5-S6-H11 0° | 17.7 |
| 3 | H8-O1-C2-C3 179°; C4-C5-S6-H11 180° | 36.0 |

12
Oc1ccc(S)[nH]1 conformer 1, 0.0 kJ/mol
O -1.5743 1.7130 0.8482
C -0.8683 0.6641 0.3632
C -1.1624 -0.6657 0.1926
C 0.0041 -1.2616 -0.3697
C 0.9546 -0.2831 -0.5128
S 2.5495 -0.3348 -1.2092
N 0.3962 0.9023 -0.0598
H -2.4481 1.4009 1.0897
H -2.0918 -1.1492 0.4369
H 0.1363 -2.2935 -0.6426
H 3.2528 -0.4885 -0.0773
H 0.8515 1.7963 -0.0591

12
Oc1ccc(S)[nH]1 conformer 2, 17.7 kJ/mol
O -0.7785 2.2949 -0.7663
C -0.3737 1.1248 -0.2130
C -0.1748 0.7014 1.0697
C 0.2612 -0.6630 0.9811
C 0.3056 -0.9977 -0.3436
S 0.7424 -2.4655 -1.1995
N -0.0846 0.1065 -1.0726
H -0.9585 2.9158 -0.0585
H -0.3163 1.2815 1.9645
H 0.5106 -1.3116 1.8021
H 1.0328 -3.1539 -0.0934
H -0.1662 0.1668 -2.0705

12
Oc1ccc(S)[nH]1 conformer 3, 36.0 kJ/mol
O -1.8005 -0.6109 1.5610
C -0.8482 -0.0456 0.7771
C -0.4936 1.2662 0.6879
C 0.5621 1.3412 -0.2780
C 0.8024 0.0756 -0.7328
S 1.9771 -0.4625 -1.9194
N -0.0689 -0.7785 -0.0840
H -1.8392 -1.5560 1.4094
H -0.9337 2.0740 1.2426
H 1.0775 2.2294 -0.5970
H 1.6680 -1.7608 -1.8566
H -0.1030 -1.7722 -0.2103